**Bond strengths (calculated, isolated molecules, 298.15 K, machine-learned potential, ±0.02 eV)**

**CCc1csc(C#N)n1**

{"bond": "C-C", "radicals_formed": "methyl radical, [CH3] + [CH2]c1csc(C#N)n1", "bond_dissociation_enthalpy_ev": 3.459}
{"bond": "C-C", "radicals_formed": "ethyl radical, [CH2]C + N#Cc1n[c]cs1", "bond_dissociation_enthalpy_ev": 4.651}
{"bond": "C-C", "radicals_formed": "CCc1cs[c]n1 + [C]#N", "bond_dissociation_enthalpy_ev": 5.549}
{"bond": "C-H", "radicals_formed": "[CH2]Cc1csc(C#N)n1 + hydrogen atom, [H]", "bond_dissociation_enthalpy_ev": 4.432}
{"bond": "C-H", "radicals_formed": "C[CH]c1csc(C#N)n1 + hydrogen atom, [H]", "bond_dissociation_enthalpy_ev": 3.844}
{"bond": "C-H", "radicals_formed": "CCc1[c]sc(C#N)n1 + hydrogen atom, [H]", "bond_dissociation_enthalpy_ev": 5.147}

**CCc1csc(CC)n1**

{"bond": "C-C", "radicals_formed": "methyl radical, [CH3] + [CH2]c1csc(CC)n1", "bond_dissociation_enthalpy_ev": 3.396}
{"bond": "C-C", "radicals_formed": "ethyl radical, [CH2]C + CCc1n[c]cs1", "bond_dissociation_enthalpy_ev": 4.581}
{"bond": "C-C", "radicals_formed": "CCc1cs[c]n1 + ethyl radical, [CH2]C", "bond_dissociation_enthalpy_ev": 4.472}
{"bond": "C-C", "radicals_formed": "[CH2]c1nc(CC)cs1 + methyl radical, [CH3]", "bond_dissociation_enthalpy_ev": 3.328}
{"bond": "C-H", "radicals_formed": "[CH2]Cc1csc(CC)n1 + hydrogen atom, [H]", "bond_dissociation_enthalpy_ev": 4.442}
{"bond": "C-H", "radicals_formed": "C[CH]c1csc(CC)n1 + hydrogen atom, [H]", "bond_dissociation_enthalpy_ev": 3.804}
{"bond": "C-H", "radicals_formed": "CCc1[c]sc(CC)n1 + hydrogen atom, [H]", "bond_dissociation_enthalpy_ev": 5.129}
{"bond": "C-H", "radicals_formed": "C[CH]c1nc(CC)cs1 + hydrogen atom, [H]", "bond_dissociation_enthalpy_ev": 3.704}
{"bond": "C-H", "radicals_formed": "[CH2]Cc1nc(CC)cs1 + hydrogen atom, [H]", "bond_dissociation_enthalpy_ev": 4.433}

**CCc1csc(Cl)n1**

{"bond": "C-C", "radicals_formed": "methyl radical, [CH3] + [CH2]c1csc(Cl)n1", "bond_dissociation_enthalpy_ev": 3.404}
{"bond": "C-C", "radicals_formed": "ethyl radical, [CH2]C + Clc1n[c]cs1", "bond_dissociation_enthalpy_ev": 4.624}
{"bond": "C-Cl", "radicals_formed": "CCc1cs[c]n1 + chlorine atom, [Cl]", "bond_dissociation_enthalpy_ev": 4.034}
{"bond": "C-H", "radicals_formed": "[CH2]Cc1csc(Cl)n1 + hydrogen atom, [H]", "bond_dissociation_enthalpy_ev": 4.428}
{"bond": "C-H", "radicals_formed": "C[CH]c1csc(Cl)n1 + hydrogen atom, [H]", "bond_dissociation_enthalpy_ev": 3.799}
{"bond": "C-H", "radicals_formed": "CCc1[c]sc(Cl)n1 + hydrogen atom, [H]", "bond_dissociation_enthalpy_ev": 5.130}

**CCc1csc(F)n1**

{"bond": "C-C", "radicals_formed": "methyl radical, [CH3] + [CH2]c1csc(F)n1", "bond_dissociation_enthalpy_ev": 3.383}
{"bond": "C-C", "radicals_formed": "ethyl radical, [CH2]C + Fc1n[c]cs1", "bond_dissociation_enthalpy_ev": 4.635}
{"bond": "C-F", "radicals_formed": "CCc1cs[c]n1 + fluorine atom, [F]", "bond_dissociation_enthalpy_ev": 5.333}
{"bond": "C-H", "radicals_formed": "[CH2]Cc1csc(F)n1 + hydrogen atom, [H]", "bond_dissociation_enthalpy_ev": 4.449}
{"bond": "C-H", "radicals_formed": "C[CH]c1csc(F)n1 + hydrogen atom, [H]", "bond_dissociation_enthalpy_ev": 3.779}
{"bond": "C-H", "radicals_formed": "CCc1[c]sc(F)n1 + hydrogen atom, [H]", "bond_dissociation_enthalpy_ev": 5.144}